Computed positions (Å), a relaxed molecule. Atoms in the order of the SMILES, hydrogens last

# C=CCOCC#N

Positions:
C1 0.842 -0.700 -1.732
C2 -0.325 -0.846 -1.106
C3 -0.441 -1.010 0.376
O4 -1.202 0.038 0.981
C5 -0.597 1.298 0.870
C6 0.705 1.356 1.564
N7 1.736 1.374 2.088
H8 0.897 -0.596 -2.806
H9 1.773 -0.690 -1.181
H10 -1.253 -0.844 -1.666
H11 0.553 -1.061 0.831
H12 -0.984 -1.918 0.628
H13 -1.272 2.016 1.327
H14 -0.430 1.584 -0.172

Angles: C1–C2–C3 123°, C2–C3–O4 112°, C3–O4–C5 113°, O4–C5–C6 112°, C5–C6–N7 178°